Geometry and vibrations of OCC/C=C/C=N/c1ccc(C(F)(F)F)cc1, C12H12F3NO (computed, gas phase, Å, at the energy minimum)

29
OCC/C=C/C=N/c1ccc(C(F)(F)F)cc1 C12H12F3NO
C 0.8001 2.1611 2.6484
C -0.4480 2.7033 0.2186
H 0.0868 -0.9709 0.4232
H -1.3029 -4.8876 -1.9852
F 0.4187 5.4374 3.3787
H 0.9758 -3.4381 -3.4076
O -1.6839 -3.5038 -3.4828
C 0.5213 -1.5118 -1.6429
H 0.7824 -1.1073 -2.6132
H -0.7103 -5.2543 -3.6066
F 0.3511 3.8040 4.7800
C -0.1674 4.2584 3.6355
H -1.2212 4.4525 1.1822
H -0.9117 2.9054 -0.7357
C -0.8343 -4.4579 -2.8767
C 0.3404 -0.5611 -0.5605
C 0.9533 1.2860 1.5790
C 0.3907 -2.8317 -1.4483
H 1.1711 -4.6780 -2.1613
C 0.3181 1.5435 0.3641
H 0.1248 -3.1833 -0.4543
C 0.0091 3.2918 2.5057
H -1.7563 -2.7506 -2.8908
H 1.2960 1.9630 3.5864
C 0.5266 -3.8689 -2.5129
C -0.6146 3.5643 1.2887
H 1.5879 0.4163 1.6771
F -1.4625 4.5204 3.8625
N 0.4589 0.6977 -0.7514

Frequencies (harmonic, cm-1): 3, 29, 30, 48, 66, 99, 140, 154, 193, 208, 228, 270, 298, 326, 368, 386, 408, 412, 433, 469, 509, 521, 560, 586, 609, 645, 657, 756, 772, 825, 844, 848, 870, 883, 928, 971, 987, 990, 1008, 1021, 1033, 1089, 1090, 1120, 1124, 1174, 1182, 1193, 1204, 1211, 1221, 1247, 1299, 1321, 1327, 1336, 1356, 1360, 1384, 1398, 1427, 1444, 1480, 1519, 1551, 1623, 1658, 1668, 1703, 3008, 3028, 3040, 3100, 3114, 3127, 3179, 3192, 3197, 3213, 3219, 3815
Zero-point energy: 582 kJ/mol
Entropy at 298.15 K (vibrations below 60 cm^-1 counted as 60): 541.8 J/(mol K)
Rotational constants (GHz): 1.620, 0.122, 0.120